## Electron affinities of radicals, computed (gas phase, 298.15 K, ±0.5 kcal/mol)

radical	anion	electron affinity (kcal/mol)
CC(C)(C)N1CCC([O])CC1	CC(C)(C)N1CCC([O-])CC1	46.3
CC(C)C1CCN(C([O])=O)CC1	CC(C)C1CCN(C(=O)[O-])CC1	76.2